**Conformers, computed (isolated molecules, atoms numbered as in the SMILES, hydrogens last, from a machine-learned potential, ±0.1 kcal/mol)**

COc1cnncc1OC[C@@H]1CC[C@H]1CC/C=N\O:

conformer: shape | energy above the lowest (kcal/mol)
1: C1-O2-C3-C4 -1°; C7-C8-O9-C10 -2°; C8-O9-C10-C11 -177°; O9-C10-C11-C12 169°; C13-C14-C15-C16 -178° | 0.00
2: C1-O2-C3-C4 -1°; C7-C8-O9-C10 21°; C8-O9-C10-C11 65°; O9-C10-C11-C12 157°; C13-C14-C15-C16 59° | 0.65
3: C1-O2-C3-C4 0°; C7-C8-O9-C10 1°; C8-O9-C10-C11 179°; O9-C10-C11-C12 -69°; C13-C14-C15-C16 -67° | 0.72
4: C1-O2-C3-C4 0°; C7-C8-O9-C10 -4°; C8-O9-C10-C11 -78°; O9-C10-C11-C12 -69°; C13-C14-C15-C16 -68° | 1.61
5: C1-O2-C3-C4 -1°; C7-C8-O9-C10 2°; C8-O9-C10-C11 178°; O9-C10-C11-C12 -70°; C13-C14-C15-C16 -75° | 1.67

COc1cnncc1OCC1CCNCC1:

1: C1-O2-C3-C4 0°; C7-C8-O9-C10 8°; C8-O9-C10-C11 75°; O9-C10-C11-C12 58°; C10 on C11 equatorial | 0.00
2: C1-O2-C3-C4 0°; C7-C8-O9-C10 -2°; C8-O9-C10-C11 -177°; O9-C10-C11-C12 61°; C10 on C11 equatorial | 0.02
3: C1-O2-C3-C4 -1°; C7-C8-O9-C10 0°; C8-O9-C10-C11 -180°; O9-C10-C11-C12 -63°; C10 on C11 equatorial | 0.12
4: C1-O2-C3-C4 2°; C7-C8-O9-C10 115°; C8-O9-C10-C11 173°; O9-C10-C11-C12 60°; C10 on C11 equatorial | 1.54
5: C1-O2-C3-C4 141°; C7-C8-O9-C10 1°; C8-O9-C10-C11 177°; O9-C10-C11-C12 176°; C10 on C11 equatorial | 2.06